Calculated reaction thermochemistry (isolated molecules, 298.15 K, ±0.02 to 0.05 eV)

reaction	type	reaction enthalpy (eV)
Oc1ccn(C(F)F)n1 + ClCl -> Oc1cc(Cl)n(C(F)F)n1 + Cl	chlorination of the aromatic ring	-1.050
Oc1ccn(C(F)F)n1 + ClCl -> Oc1ccn(C(F)(F)Cl)n1 + Cl	chlorination of a saturated carbon	-1.073
Oc1ccn(C(F)F)n1 + ClCl -> Oc1nn(C(F)F)cc1Cl + Cl	chlorination of the aromatic ring	-1.048
Oc1ccn(C(F)F)n1 + O[N+](=O)[O-] -> O=[N+]([O-])c1cn(C(F)F)nc1O + O	nitration of the aromatic ring with nitric acid	-1.190
Oc1ccnn1C(F)F + ClCl -> Oc1cc(Cl)nn1C(F)F + Cl	chlorination of the aromatic ring	-1.187
Oc1ccnn1C(F)F + O[N+](=O)[O-] -> O=[N+]([O-])c1cc(O)n(C(F)F)n1 + O	nitration of the aromatic ring with nitric acid	-1.098
Oc1ccnn1C(F)F + O[N+](=O)[O-] -> O=[N+]([O-])c1cnn(C(F)F)c1O + O	nitration of the aromatic ring with nitric acid	-1.417
Oc1ccnn1C(F)F + ClCl -> Oc1ccnn1C(F)(F)Cl + Cl	chlorination of a saturated carbon	-1.032
Oc1ccnnc1 + ClCl -> Oc1ccnnc1Cl + Cl	chlorination of the aromatic ring	-1.355
Oc1ccnnc1 + O[N+](=O)[O-] -> O=[N+]([O-])c1nnccc1O + O	nitration of the aromatic ring with nitric acid	-1.277
Oc1ccnnc1 + ClCl -> Oc1cnnc(Cl)c1 + Cl	chlorination of the aromatic ring	-1.254
Oc1ccnnc1 + O[N+](=O)[O-] -> O=[N+]([O-])c1cnncc1O + O	nitration of the aromatic ring with nitric acid	-1.272
Oc1ccnnn1 + ClCl -> Oc1nnncc1Cl + Cl	chlorination of the aromatic ring	-1.119
Oc1ccnnn1 + O[N+](=O)[O-] -> O=[N+]([O-])c1cnnnc1O + O	nitration of the aromatic ring with nitric acid	-0.941
Oc1ccnnn1 + ClCl -> Oc1cc(Cl)nnn1 + Cl	chlorination of the aromatic ring	-1.235
Oc1ccnnn1 + O[N+](=O)[O-] -> O=[N+]([O-])c1cc(O)nnn1 + O	nitration of the aromatic ring with nitric acid	-0.988
Oc1cnc(Br)cc1Cl + ClCl -> Oc1cnc(Br)c(Cl)c1Cl + Cl	chlorination of the aromatic ring	-1.080
Oc1cnc(Br)cc1Cl + Cl -> Oc1cnc(Cl)cc1Cl + Br	exchange of bromine for chlorine	0.029
Oc1cnc(Br)cc1Cl + O[N+](=O)[O-] -> O=[N+]([O-])c1c(Br)ncc(O)c1Cl + O	nitration of the aromatic ring with nitric acid	-0.801
Oc1cnc(Br)cc1Cl + O[N+](=O)[O-] -> O=[N+]([O-])c1nc(Br)cc(Cl)c1O + O	nitration of the aromatic ring with nitric acid	-1.212
Oc1cnc(C(F)F)[nH]1 + ClCl -> Oc1cnc(C(F)(F)Cl)[nH]1 + Cl	chlorination of a saturated carbon	-1.140
Oc1cnc(C(F)F)[nH]1 + O[N+](=O)[O-] -> O=[N+]([O-])c1nc(C(F)F)[nH]c1O + O	nitration of the aromatic ring with nitric acid	-1.477
Oc1cnc(C(F)F)[nH]1 + ClCl -> Oc1[nH]c(C(F)F)nc1Cl + Cl	chlorination of the aromatic ring	-1.213
Oc1cnc(C(F)F)[nH]1 + C -> Cc1ncc(O)[nH]1 + FCF	exchange of groups with methane	0.196
Oc1cnc(NC(F)F)cc1Oc1cccnc1 + ClCl -> Oc1c(Oc2cccnc2)cc(NC(F)F)nc1Cl + Cl	chlorination of the aromatic ring	-1.269
Oc1cnc(NC(F)F)cc1Oc1cccnc1 + O[N+](=O)[O-] -> O=[N+]([O-])c1ncccc1Oc1cc(NC(F)F)ncc1O + O	nitration of the aromatic ring with nitric acid	-1.098
Oc1cnc(NC(F)F)cc1Oc1cccnc1 + O[N+](=O)[O-] -> O=[N+]([O-])c1c(NC(F)F)ncc(O)c1Oc1cccnc1 + O	nitration of the aromatic ring with nitric acid	-0.965
Oc1cnc(NC(F)F)cc1Oc1cccnc1 + ClCl -> Oc1cnc(NC(F)(F)Cl)cc1Oc1cccnc1 + Cl	chlorination of a saturated carbon	-1.229
Oc1cnn[nH]1 + ClCl -> Oc1[nH]nnc1Cl + Cl	chlorination of the aromatic ring	-1.162
Oc1cnn[nH]1 + O[N+](=O)[O-] -> O=[N+]([O-])c1nn[nH]c1O + O	nitration of the aromatic ring with nitric acid	-1.338